Electron affinities of radicals, computed (isolated molecules, 298.15 K, machine-learned potential, ±0.6 kcal/mol)

radical,anion,electron affinity (kcal/mol)
CN(C)C=C[O],CN(C)C=C[O-],26.0
O=C([CH]c1cc(O)ccc1CCS)c1ccn[nH]1,O=C([CH-]c1cc(O)ccc1CCS)c1ccn[nH]1,65.5
[O]c1ccc(CCS)c(CC(=O)c2ccn[nH]2)c1,O=C(Cc1cc([O-])ccc1CCS)c1ccn[nH]1,64.3
O=C(Cc1cc(O)ccc1CC[S])c1ccn[nH]1,O=C(Cc1cc(O)ccc1CC[S-])c1ccn[nH]1,61.8
O=C(Cc1cc(O)ccc1CCS)C1=CC=N[N]1,O=C(Cc1cc(O)ccc1CCS)c1ccn[n-]1,94.7
[CH2]C(=O)Nc1cc2ccc(O)cc2o1,[CH2-]C(=O)Nc1cc2ccc(O)cc2o1,49.1
CC(=O)[N]c1cc2ccc(O)cc2o1,CC(=O)[N-]c1cc2ccc(O)cc2o1,60.4
CC(=O)Nc1cc2ccc([O])cc2o1,CC(=O)Nc1cc2ccc([O-])cc2o1,50.8
[O]C(=O)CC(=O)CC(F)(F)F,O=C([O-])CC(=O)CC(F)(F)F,96.6
O=C(O)[CH]C(=O)CC(F)(F)F,O=C(O)[CH-]C(=O)CC(F)(F)F,84.1
O=C(O)CC(=O)[CH]C(F)(F)F,O=C(O)CC(=O)[CH-]C(F)(F)F,86.3
[CH2]S(=O)(=O)C(C)(c1ccccc1)c1ccn(CC)c1,[CH2-]S(=O)(=O)C(C)(c1ccccc1)c1ccn(CC)c1,53.1
[NH]CC(CF)c1ccc(C(F)(F)F)cc1,[NH-]CC(CF)c1ccc(C(F)(F)F)cc1,33.2